Bonds broken and formed, computed (gas phase, 298.15 K, bond dissociation enthalpies in kcal/mol, machine-learned potential, ±0.6 kcal/mol)

CCC=Cc1cccc(Cl)c1 + chlorine (ClCl) -> Clc1cccc(Cl)c1 + CCC=CCl
Broken: C-C in CCC=Cc1cccc(Cl)c1 117.2, Cl-Cl in chlorine (ClCl) 57.8
Formed: C-Cl in Clc1cccc(Cl)c1 96.4, C-Cl in CCC=CCl 95.9
ΔH = 175.0 - 192.3 = -17.3 kcal/mol

CC(=O)c1nc(C2CC2)cc([N+](=O)[O-])n1 + hydrogen chloride (Cl) -> CC(=O)c1nc(Cl)cc([N+](=O)[O-])n1 + cyclopropane (C1CC1)
Broken: C-C in CC(=O)c1nc(C2CC2)cc([N+](=O)[O-])n1 114.6, Cl-H in hydrogen chloride (Cl) 103.0
Formed: C-Cl in CC(=O)c1nc(Cl)cc([N+](=O)[O-])n1 91.9, C-H in cyclopropane (C1CC1) 108.7
ΔH = 217.6 - 200.6 = 17.0 kcal/mol

NCN1CCN(O)CC1 + hydrogen fluoride (F) -> ON1CCN(F)CC1 + methylamine (CN)
Broken: N-C in NCN1CCN(O)CC1 76.6, F-H in hydrogen fluoride (F) 136.3
Formed: N-F in ON1CCN(F)CC1 70.9, C-H in methylamine (CN) 92.7
ΔH = 212.9 - 163.6 = 49.3 kcal/mol